## Tautomers, computed (isolated molecules, 298.15 K, ±0.018 eV)

tautomer A	tautomer B	ΔH (A to B) (eV)	ΔG (A to B) (eV)
Cc1ncccc1CO	C=C1NC=CC=C1CO	0.913	0.930
Cc1ncccc1F	C=C1NC=CC=C1F	0.973	0.993
Cc1ncccc1N(C)C	C=C1NC=CC=C1N(C)C	0.922	0.925